**Calculated bond lengths and angles (gas phase, atoms numbered as in the SMILES, hydrogens last)**

CS(=O)(=O)C1(C[C@@]23NCS[C@@H]2CNCN3C=O)CCCC1

{"bond": "C1-S2", "length_angstrom": 1.773}
{"bond": "S2=O3", "length_angstrom": 1.438}
{"bond": "S2=O4", "length_angstrom": 1.436}
{"bond": "S2-C5", "length_angstrom": 1.822}
{"bond": "C5-C6", "length_angstrom": 1.540}
{"bond": "C6-C7", "length_angstrom": 1.541}
{"bond": "C7-N8", "length_angstrom": 1.455}
{"bond": "N8-C9", "length_angstrom": 1.446}
{"bond": "C9-S10", "length_angstrom": 1.842}
{"bond": "S10-C11", "length_angstrom": 1.814}
{"bond": "C11-C12", "length_angstrom": 1.530}
{"bond": "C12-N13", "length_angstrom": 1.449}
{"bond": "N13-C14", "length_angstrom": 1.437}
{"bond": "C14-N15", "length_angstrom": 1.467}
{"bond": "N15-C16", "length_angstrom": 1.364}
{"bond": "C16=O17", "length_angstrom": 1.217}
{"bond": "C5-C18", "length_angstrom": 1.554}
{"bond": "C18-C19", "length_angstrom": 1.537}
{"bond": "C19-C20", "length_angstrom": 1.527}
{"bond": "C20-C21", "length_angstrom": 1.527}
{"bond": "C21-C5", "length_angstrom": 1.550}
{"bond": "C11-C7", "length_angstrom": 1.563}
{"bond": "N15-C7", "length_angstrom": 1.462}

{"angle": "C1-S2-O3", "value_degrees": 107.1}
{"angle": "C1-S2-O4", "value_degrees": 107.1}
{"angle": "C1-S2-C5", "value_degrees": 106.0}
{"angle": "O3-S2-O4", "value_degrees": 119.3}
{"angle": "O3-S2-C5", "value_degrees": 108.1}
{"angle": "O4-S2-C5", "value_degrees": 108.4}
{"angle": "S2-C5-C6", "value_degrees": 104.9}
{"angle": "S2-C5-C18", "value_degrees": 108.7}
{"angle": "S2-C5-C21", "value_degrees": 104.5}
{"angle": "C6-C5-C18", "value_degrees": 116.5}
{"angle": "C6-C5-C21", "value_degrees": 116.3}
{"angle": "C18-C5-C21", "value_degrees": 105.2}
{"angle": "C5-C6-C7", "value_degrees": 121.6}
{"angle": "C6-C7-N8", "value_degrees": 111.4}

CS(=O)(=O)C1(C[C@@]23NCS[C@H]2CNCN3C=O)CCCC1

{"bond": "C1-S2", "length_angstrom": 1.768}
{"bond": "S2=O3", "length_angstrom": 1.436}
{"bond": "S2=O4", "length_angstrom": 1.442}
{"bond": "S2-C5", "length_angstrom": 1.810}
{"bond": "C5-C6", "length_angstrom": 1.547}
{"bond": "C6-C7", "length_angstrom": 1.547}
{"bond": "C7-N8", "length_angstrom": 1.451}
{"bond": "N8-C9", "length_angstrom": 1.466}
{"bond": "C9-S10", "length_angstrom": 1.833}
{"bond": "S10-C11", "length_angstrom": 1.802}
{"bond": "C11-C12", "length_angstrom": 1.519}
{"bond": "C12-N13", "length_angstrom": 1.464}
{"bond": "N13-C14", "length_angstrom": 1.449}
{"bond": "C14-N15", "length_angstrom": 1.468}
{"bond": "N15-C16", "length_angstrom": 1.367}
{"bond": "C16=O17", "length_angstrom": 1.218}
{"bond": "C5-C18", "length_angstrom": 1.554}
{"bond": "C18-C19", "length_angstrom": 1.527}
{"bond": "C19-C20", "length_angstrom": 1.524}
{"bond": "C20-C21", "length_angstrom": 1.531}
{"bond": "C21-C5", "length_angstrom": 1.560}
{"bond": "C11-C7", "length_angstrom": 1.545}
{"bond": "N15-C7", "length_angstrom": 1.477}

{"angle": "C1-S2-O3", "value_degrees": 108.1}
{"angle": "C1-S2-O4", "value_degrees": 107.1}
{"angle": "C1-S2-C5", "value_degrees": 105.8}
{"angle": "O3-S2-O4", "value_degrees": 118.0}
{"angle": "O3-S2-C5", "value_degrees": 107.4}
{"angle": "O4-S2-C5", "value_degrees": 109.7}
{"angle": "S2-C5-C6", "value_degrees": 113.0}
{"angle": "S2-C5-C18", "value_degrees": 107.7}
{"angle": "S2-C5-C21", "value_degrees": 106.2}
{"angle": "C6-C5-C18", "value_degrees": 108.6}
{"angle": "C6-C5-C21", "value_degrees": 116.0}
{"angle": "C18-C5-C21", "value_degrees": 104.8}
{"angle": "C5-C6-C7", "value_degrees": 121.8}
{"angle": "C6-C7-N8", "value_degrees": 113.7}

C=CCCOC(=S)CN(C)C

{"bond": "C1=C2", "length_angstrom": 1.332}
{"bond": "C2-C3", "length_angstrom": 1.497}
{"bond": "C3-C4", "length_angstrom": 1.515}
{"bond": "C4-O5", "length_angstrom": 1.437}
{"bond": "O5-C6", "length_angstrom": 1.332}
{"bond": "C6=S7", "length_angstrom": 1.632}
{"bond": "C6-C8", "length_angstrom": 1.517}
{"bond": "C8-N9", "length_angstrom": 1.455}
{"bond": "N9-C10", "length_angstrom": 1.451}
{"bond": "N9-C11", "length_angstrom": 1.452}

{"angle": "C1-C2-C3", "value_degrees": 124.1}
{"angle": "C2-C3-C4", "value_degrees": 112.7}
{"angle": "C3-C4-O5", "value_degrees": 107.1}
{"angle": "C4-O5-C6", "value_degrees": 118.3}
{"angle": "O5-C6-S7", "value_degrees": 125.4}
{"angle": "O5-C6-C8", "value_degrees": 110.2}
{"angle": "S7-C6-C8", "value_degrees": 124.3}
{"angle": "C6-C8-N9", "value_degrees": 114.1}
{"angle": "C8-N9-C10", "value_degrees": 113.9}
{"angle": "C8-N9-C11", "value_degrees": 113.9}
{"angle": "C10-N9-C11", "value_degrees": 111.5}